One bond to hydrogen stretched or pressed: computed positions (Å) and forces (kcal/mol/Å, ±0.2); atoms in the order of the SMILES, hydrogens last

molecule                          bond    relaxed length (Å)  length (Å)  force on H, away from its neighbour (kcal/mol/Å)  energy above the relaxed shape (kcal/mol)
COC[C@H]1C(=O)NC(=O)[C@H]1C(=O)O  N7–H20  1.008               1.210       -115.5                                            14.4
C=C[C@H]1CCC=C[C@H]1S             C4–H15  1.093               1.312       -88.8                                             12.0

COC[C@H]1C(=O)NC(=O)[C@H]1C(=O)O:

atom x y z Fx Fy Fz
C1 -2.537 -0.803 0.029 -0.2 0.3 0.0
O2 -1.305 -0.129 0.192 0.0 -0.1 0.0
C3 -0.920 0.560 -0.978 -0.9 0.3 0.6
C4 0.526 0.981 -0.762 0.6 -0.5 0.0
C5 0.549 2.010 0.360 -0.5 2.8 3.3
O6 0.127 3.133 0.331 -0.4 0.7 -0.8
N7 1.105 1.397 1.479 -0.6 45.4 97.4
C8 1.476 0.098 1.270 -0.3 2.2 4.5
O9 1.827 -0.684 2.128 0.7 -1.8 0.2
C10 1.408 -0.158 -0.224 0.2 0.0 -0.7
C11 1.015 -1.575 -0.627 0.0 0.3 0.6
O12 0.597 -1.817 -1.726 -0.1 -0.1 -0.7
O13 1.235 -2.528 0.273 0.1 -0.5 0.0
H14 -2.465 -1.540 -0.774 -0.1 0.0 0.0
H15 -2.754 -1.306 0.966 0.1 0.2 -0.3
H16 -3.339 -0.096 -0.199 0.2 -0.4 0.1
H17 -1.539 1.450 -1.129 0.2 -0.1 -0.1
H18 -0.993 -0.092 -1.848 0.2 0.0 -0.2
H19 0.914 1.431 -1.673 -0.1 0.1 0.2
H20 1.091 1.908 2.576 0.9 -49.0 -104.6
H21 2.431 -0.029 -0.588 0.1 0.1 0.1
H22 1.546 -2.125 1.107 0.0 0.3 0.3

C=C[C@H]1CCC=C[C@H]1S:

atom x y z Fx Fy Fz
C1 0.129 -2.557 1.596 0.1 0.3 -0.1
C2 0.086 -1.872 0.453 0.1 -0.3 0.0
C3 0.126 -0.379 0.366 -0.7 -1.7 -6.0
C4 1.212 0.110 -0.590 -19.0 -18.2 -69.0
C5 1.373 1.622 -0.493 -2.4 -1.4 -4.9
C6 0.048 2.325 -0.472 -0.1 -0.1 0.3
C7 -1.117 1.704 -0.273 0.6 -0.2 0.1
C8 -1.228 0.229 -0.030 -0.6 0.1 -0.4
S9 -1.965 -0.485 -1.550 -0.5 -0.5 0.3
H10 0.104 -3.636 1.607 -0.1 -0.2 0.0
H11 0.194 -2.051 2.551 0.1 0.0 0.2
H12 0.026 -2.408 -0.489 0.1 0.5 -0.1
H13 0.345 0.014 1.366 0.9 0.7 -0.4
H14 2.156 -0.389 -0.366 -1.3 -1.1 -4.4
H15 0.872 -0.226 -1.812 22.7 22.1 83.0
H16 1.968 1.995 -1.327 0.2 0.0 0.4
H17 1.927 1.881 0.415 0.4 -0.8 0.8
H18 0.049 3.398 -0.621 0.1 0.2 0.0
H19 -2.043 2.264 -0.295 -0.3 0.2 -0.1
H20 -1.949 0.048 0.767 0.0 -0.1 0.0
H21 -2.368 -1.641 -1.009 -0.2 0.3 0.1